**Conformers, calculated (gas phase, atoms numbered as in the SMILES, hydrogens last, from a machine-learned potential, ±0.4 kJ/mol)**

CS(=O)(=O)[C@@](N)(O)CN:

| conformer | shape | relative energy (kJ/mol) |
| --- | --- | --- |
| 1 | C1-S2-C5-N6 -75°; S2-C5-N6-H13 -38°; S2-C5-O7-H15 94°; S2-C5-C8-N9 -82°; C5-C8-N9-H18 82°; hydrogen bond O7-H···N9 1.94 Å; hydrogen bond N9-H···O4 2.27 Å | 0.00 |
| 2 | C1-S2-C5-N6 -154°; S2-C5-N6-H13 -91°; S2-C5-O7-H15 -131°; S2-C5-C8-N9 75°; C5-C8-N9-H18 -75°; hydrogen bond N6-H···N9 2.23 Å; hydrogen bond N6-H···O3 2.30 Å; hydrogen bond N9-H···O4 2.21 Å | 3.08 |
| 3 | C1-S2-C5-N6 -75°; S2-C5-N6-H13 -43°; S2-C5-O7-H15 146°; S2-C5-C8-N9 -164°; C5-C8-N9-H18 -76°; hydrogen bond O7-H···N9 2.03 Å | 6.72 |
| 4 | C1-S2-C5-N6 -66°; S2-C5-N6-H13 -171°; S2-C5-O7-H15 90°; S2-C5-C8-N9 -81°; C5-C8-N9-H18 80°; hydrogen bond O7-H···N9 1.97 Å; hydrogen bond N9-H···O4 2.30 Å | 9.27 |
| 5 | C1-S2-C5-N6 -175°; S2-C5-N6-H13 -69°; S2-C5-O7-H15 -56°; S2-C5-C8-N9 -67°; C5-C8-N9-H18 -66° | 10.96 |

CS(=O)(=O)[C@@](N)(O)COc1ccccc1:

| conformer | shape | relative energy (kJ/mol) |
| --- | --- | --- |
| 1 | C1-S2-C5-N6 -160°; S2-C5-N6-H19 -80°; S2-C5-O7-H21 -138°; S2-C5-C8-O9 -64°; C5-C8-O9-C10 -178°; hydrogen bond N6-H···O4 2.30 Å | 0.00 |
| 2 | C1-S2-C5-N6 42°; S2-C5-N6-H19 70°; S2-C5-O7-H21 -48°; S2-C5-C8-O9 170°; C5-C8-O9-C10 180°; hydrogen bond O7-H···O3 2.25 Å | 1.74 |
| 3 | C1-S2-C5-N6 83°; S2-C5-N6-H19 43°; S2-C5-O7-H21 37°; S2-C5-C8-O9 75°; C5-C8-O9-C10 -178°; hydrogen bond O7-H···O4 2.11 Å | 1.95 |
| 4 | C1-S2-C5-N6 84°; S2-C5-N6-H19 168°; S2-C5-O7-H21 55°; S2-C5-C8-O9 -60°; C5-C8-O9-C10 179° | 2.62 |
| 5 | C1-S2-C5-N6 34°; S2-C5-N6-H19 -98°; S2-C5-O7-H21 -37°; S2-C5-C8-O9 73°; C5-C8-O9-C10 -156°; hydrogen bond O7-H···O4 2.06 Å | 3.08 |

CS(=O)(=O)[C@@](N)(O)Cc1ccc(C#N)cc1:

| conformer | shape | relative energy (kJ/mol) |
| --- | --- | --- |
| 1 | C1-S2-C5-N6 -154°; S2-C5-N6-H20 -87°; S2-C5-O7-H22 -126°; S2-C5-C8-C9 -62°; C5-C8-C9-C10 -73°; hydrogen bond N6-H···O3 2.22 Å | 0.00 |
| 2 | C1-S2-C5-N6 -159°; S2-C5-N6-H20 -77°; S2-C5-O7-H22 -147°; S2-C5-C8-C9 -176°; C5-C8-C9-C10 84° | 6.11 |
| 3 | C1-S2-C5-N6 70°; S2-C5-N6-H20 60°; S2-C5-O7-H22 47°; S2-C5-C8-C9 179°; C5-C8-C9-C10 -97° | 6.57 |
| 4 | C1-S2-C5-N6 -163°; S2-C5-N6-H20 53°; S2-C5-O7-H22 -68°; S2-C5-C8-C9 -62°; C5-C8-C9-C10 -73° | 7.70 |
| 5 | C1-S2-C5-N6 -48°; S2-C5-N6-H20 -58°; S2-C5-O7-H22 52°; S2-C5-C8-C9 -66°; C5-C8-C9-C10 99° | 9.79 |

CS(=O)(=O)[C@@](N)(O)Cc1cccs1:

| conformer | shape | relative energy (kJ/mol) |
| --- | --- | --- |
| 1 | C1-S2-C5-N6 -155°; S2-C5-N6-H17 -86°; S2-C5-O7-H19 -129°; S2-C5-C8-C9 -62°; C5-C8-C9-C10 108°; hydrogen bond N6-H···O3 2.24 Å | 0.00 |
| 2 | C1-S2-C5-N6 -70°; S2-C5-N6-H17 -161°; S2-C5-O7-H19 -96°; S2-C5-C8-C9 170°; C5-C8-C9-C10 -104°; hydrogen bond N6-H···O3 2.30 Å | 6.43 |
| 3 | C1-S2-C5-N6 -160°; S2-C5-N6-H17 -77°; S2-C5-O7-H19 -160°; S2-C5-C8-C9 -176°; C5-C8-C9-C10 81° | 6.74 |
| 4 | C1-S2-C5-N6 33°; S2-C5-N6-H17 141°; S2-C5-O7-H19 -37°; S2-C5-C8-C9 69°; C5-C8-C9-C10 -94°; hydrogen bond O7-H···O3 2.04 Å | 7.69 |
| 5 | C1-S2-C5-N6 -39°; S2-C5-N6-H17 -150°; S2-C5-O7-H19 46°; S2-C5-C8-C9 -61°; C5-C8-C9-C10 101°; hydrogen bond O7-H···O3 2.24 Å | 9.23 |